## Calculated vibrations (gas phase, harmonic)

### CC(=O)N[C@@H]1CC[C@H](c2ccc(Cl)cc2)C1, C13H16ClNO

Frequencies (harmonic, cm-1): 21, 40, 58, 68, 82, 115, 135, 181, 186, 232, 244, 325, 352, 355, 395, 417, 431, 462, 483, 517, 539, 617, 639, 642, 676, 715, 733, 785, 839, 840, 850, 869, 913, 935, 961, 977, 988, 991, 1010, 1032, 1036, 1059, 1087, 1095, 1119, 1122, 1140, 1198, 1203, 1214, 1230, 1254, 1283, 1291, 1298, 1321, 1326, 1335, 1348, 1352, 1390, 1402, 1408, 1445, 1478, 1485, 1488, 1496, 1505, 1532, 1560, 1620, 1646, 1735, 3014, 3049, 3055, 3067, 3068, 3078, 3116, 3124, 3129, 3133, 3156, 3171, 3173, 3208, 3210, 3664
Zero-point energy: 168.1 kcal/mol
Entropy at 298.15 K (vibrations below 60 cm^-1 counted as 60): 523.8 J/(mol K)
Rotational constants (GHz): 1.126, 0.196, 0.178

### O=C(O)[C@@H]1CS[C@](S)([N+](=O)[O-])C1, C5H7NO4S2

Frequencies (harmonic, cm-1): 38, 59, 95, 109, 151, 208, 222, 254, 277, 284, 359, 379, 421, 445, 557, 568, 592, 646, 688, 710, 728, 767, 826, 858, 879, 928, 938, 974, 1042, 1083, 1149, 1168, 1176, 1241, 1267, 1304, 1324, 1355, 1378, 1427, 1469, 1484, 1615, 1822, 2710, 3065, 3074, 3084, 3148, 3149, 3776
Zero-point energy: 81.9 kcal/mol
Entropy at 298.15 K (vibrations below 60 cm^-1 counted as 60): 453.6 J/(mol K)
Rotational constants (GHz): 1.135, 0.628, 0.557

### COC(=O)c1cnc(SC)cn1, C7H8N2O2S

Frequencies (harmonic, cm-1): 36, 65, 82, 117, 142, 161, 172, 195, 289, 296, 321, 372, 414, 495, 497, 525, 639, 739, 744, 783, 811, 859, 930, 976, 984, 991, 1008, 1042, 1138, 1182, 1186, 1229, 1231, 1292, 1335, 1360, 1375, 1465, 1476, 1481, 1497, 1501, 1507, 1558, 1608, 1773, 3064, 3066, 3148, 3164, 3168, 3174, 3184, 3213
Zero-point energy: 93.0 kcal/mol
Entropy at 298.15 K (vibrations below 60 cm^-1 counted as 60): 456.3 J/(mol K)
Rotational constants (GHz): 3.006, 0.363, 0.326

### C=CCC(=O)c1cccc(C=O)c1, C11H10O2

Frequencies (harmonic, cm-1): 27, 49, 87, 116, 132, 144, 216, 245, 262, 355, 400, 430, 446, 459, 484, 571, 637, 656, 692, 710, 782, 828, 916, 925, 933, 947, 957, 964, 1015, 1016, 1022, 1024, 1046, 1108, 1128, 1179, 1190, 1234, 1292, 1302, 1323, 1338, 1351, 1417, 1458, 1471, 1485, 1516, 1634, 1648, 1688, 1742, 1756, 2935, 3062, 3118, 3144, 3162, 3174, 3200, 3213, 3221, 3239
Zero-point energy: 113.2 kcal/mol
Entropy at 298.15 K (vibrations below 60 cm^-1 counted as 60): 455.3 J/(mol K)
Rotational constants (GHz): 1.021, 0.653, 0.419